Tautomers, calculated (gas phase, 298.15 K, machine-learned potential, ±0.4 kcal/mol)

tautomer A: tautomer B, ΔH (A to B) (kcal/mol), ΔG (A to B) (kcal/mol)
- CC(=O)CC(O)S(C)=O: C=C(O)CC(O)S(C)=O, 12.3, 12.9
- CC(=O)CC(O)S(C)=O: CC(O)=CC(O)S(C)=O, 6.6, 7.5